# Isomers of C15H15FN4O3, computed (gas phase, 298.15 K, from a machine-learned potential, ±0.3 kcal/mol)

{"isomer": "C=C(/C=N\\O)c1cc(C)c(F)c2c1O[C@H](CCc1nnon1)C2", "delta_h_relative_to_the_lowest_isomer_listed_kcal_per_mol": 5.8}
{"isomer": "C=C(/C=N/O)c1cc(C)c(F)c2c1O[C@H](CCc1nnon1)C2", "delta_h_relative_to_the_lowest_isomer_listed_kcal_per_mol": 0.0}